Conformers (computed, gas phase, atoms numbered as in the SMILES, hydrogens last, ±0.4 kJ/mol)

CO[C@@H]1CC[C@@H](Br)C[C@@H](NC(C)=O)CC1

conformer,shape,energy above the lowest (kJ/mol)
1,C1-O2-C3-C4 -167°; C8-C9-N10-C11 -152°; C9-N10-C11-C12 179°,0.0
2,C1-O2-C3-C4 -166°; C8-C9-N10-C11 -80°; C9-N10-C11-C12 174°,1.6
3,C1-O2-C3-C4 -168°; C8-C9-N10-C11 -160°; C9-N10-C11-C12 -178°,4.6
4,C1-O2-C3-C4 -170°; C8-C9-N10-C11 -166°; C9-N10-C11-C12 179°,8.5
5,C1-O2-C3-C4 -159°; C8-C9-N10-C11 -157°; C9-N10-C11-C12 -179°,8.8

CO[C@@H]1CC[C@@H](Br)C[C@H](NC(C)=O)CC1

conformer,shape,energy above the lowest (kJ/mol)
1,C1-O2-C3-C4 -168°; C8-C9-N10-C11 148°; C9-N10-C11-C12 174°,0.0
2,C1-O2-C3-C4 -163°; C8-C9-N10-C11 159°; C9-N10-C11-C12 179°,3.8
3,C1-O2-C3-C4 -158°; C8-C9-N10-C11 82°; C9-N10-C11-C12 -174°,5.3
4,C1-O2-C3-C4 -71°; C8-C9-N10-C11 157°; C9-N10-C11-C12 -180°,5.7
5,C1-O2-C3-C4 -71°; C8-C9-N10-C11 72°; C9-N10-C11-C12 -173°,5.9

CO[C@@H]1CC[C@H](Br)C[C@H](NC(C)=O)CC1

conformer,shape,energy above the lowest (kJ/mol)
1,C1-O2-C3-C4 -159°; C8-C9-N10-C11 76°; C9-N10-C11-C12 -173°,0.0
2,C1-O2-C3-C4 -66°; C8-C9-N10-C11 158°; C9-N10-C11-C12 177°,2.4
3,C1-O2-C3-C4 -84°; C8-C9-N10-C11 79°; C9-N10-C11-C12 -175°,5.5
4,C1-O2-C3-C4 -168°; C8-C9-N10-C11 157°; C9-N10-C11-C12 180°,6.2
5,C1-O2-C3-C4 -169°; C8-C9-N10-C11 80°; C9-N10-C11-C12 -175°,7.2

CC(=O)[C@@H]1CS[C@@H](C[C@@H]2CCC[C@H](Oc3ncno3)C2)N1C

conformer,shape,energy above the lowest (kJ/mol)
1,C1-C2-C4-C5 166°; S6-C7-C8-C9 -179°; C7-C8-C9-C10 -172°; C12-C13-O14-C15 80°; C13-O14-C15-N16 3°; C8 on C9 equatorial; O14 on C13 equatorial,0.0
2,C1-C2-C4-C5 166°; S6-C7-C8-C9 -82°; C7-C8-C9-C10 -173°; C12-C13-O14-C15 81°; C13-O14-C15-N16 1°; C8 on C9 equatorial; O14 on C13 equatorial,5.8
3,C1-C2-C4-C5 166°; S6-C7-C8-C9 -80°; C7-C8-C9-C10 62°; C12-C13-O14-C15 159°; C13-O14-C15-N16 -2°; C8 on C9 equatorial; O14 on C13 equatorial,6.3
4,C1-C2-C4-C5 165°; S6-C7-C8-C9 -61°; C7-C8-C9-C10 -62°; C12-C13-O14-C15 78°; C13-O14-C15-N16 -177°; C8 on C9 equatorial; O14 on C13 equatorial,9.8
5,C1-C2-C4-C5 90°; S6-C7-C8-C9 -178°; C7-C8-C9-C10 -176°; C12-C13-O14-C15 80°; C13-O14-C15-N16 2°; C8 on C9 equatorial; O14 on C13 equatorial,12.3

CC(=O)[C@@H]1CS[C@@H](C[C@H]2CCC[C@H](Oc3ncno3)C2)N1C

conformer,shape,energy above the lowest (kJ/mol)
1,C1-C2-C4-C5 179°; S6-C7-C8-C9 -58°; C7-C8-C9-C10 175°; C12-C13-O14-C15 79°; C13-O14-C15-N16 2°; C8 on C9 equatorial; O14 on C13 axial,0.0
2,C1-C2-C4-C5 165°; S6-C7-C8-C9 -70°; C7-C8-C9-C10 -48°; C12-C13-O14-C15 80°; C13-O14-C15-N16 2°; C8 on C9 equatorial; O14 on C13 axial,1.0
3,C1-C2-C4-C5 180°; S6-C7-C8-C9 -58°; C7-C8-C9-C10 175°; C12-C13-O14-C15 166°; C13-O14-C15-N16 174°; C8 on C9 equatorial; O14 on C13 axial,7.9
4,C1-C2-C4-C5 -58°; S6-C7-C8-C9 -167°; C7-C8-C9-C10 -74°; C12-C13-O14-C15 79°; C13-O14-C15-N16 3°; C8 on C9 equatorial; O14 on C13 axial,8.9
5,C1-C2-C4-C5 -57°; S6-C7-C8-C9 -160°; C7-C8-C9-C10 168°; C12-C13-O14-C15 171°; C13-O14-C15-N16 166°; C8 on C9 equatorial; O14 on C13 axial,14.7

FC(F)(F)Oc1ccc(/C=N/c2cnon2)s1

conformer,shape,energy above the lowest (kJ/mol)
1,F1-C2-O5-C6 57°; C2-O5-C6-C7 76°; C8-C9-C10-N11 -180°; C10-N11-C12-C13 -152°,0.0
2,F1-C2-O5-C6 60°; C2-O5-C6-C7 -87°; C8-C9-C10-N11 -179°; C10-N11-C12-C13 -154°,0.1
3,F1-C2-O5-C6 62°; C2-O5-C6-C7 -4°; C8-C9-C10-N11 -178°; C10-N11-C12-C13 -153°,1.3
4,F1-C2-O5-C6 173°; C2-O5-C6-C7 25°; C8-C9-C10-N11 -179°; C10-N11-C12-C13 -155°,1.5
5,F1-C2-O5-C6 61°; C2-O5-C6-C7 0°; C8-C9-C10-N11 -4°; C10-N11-C12-C13 149°,11.0